## Reaction enthalpies from bond strengths, computed (isolated molecules, 298.15 K, bond dissociation enthalpies in kJ/mol, from a machine-learned potential, ±2 kJ/mol)

C=CCS(=O)(=O)NCNC(C)=O + hydrogen fluoride (F) → CC(=O)NF + C=CCS(=O)(=O)NC
Broken: N-C in C=CCS(=O)(=O)NCNC(C)=O 399.8, F-H in hydrogen fluoride (F) 570.3
Formed: N-F in CC(=O)NF 300.9, C-H in C=CCS(=O)(=O)NC 398.5
ΔH = 970.1 - 699.4 = 270.7 kJ/mol

C=CCS(=O)(=O)NCS + methane (C) → propene (C=CC) + CS(=O)(=O)NCS
Broken: C-C in C=CCS(=O)(=O)NCS 433.4, C-H in methane (C) 438.0
Formed: C-C in propene (C=CC) 423.0, C-H in CS(=O)(=O)NCS 435.6
ΔH = 871.4 - 858.6 = 12.8 kJ/mol